Calculated positions (Å), a relaxed molecule. Atoms in the order of the SMILES, hydrogens last

**C=CC[SiH2]OCP(C)C**

Positions:
C1 1.150 0.944 -2.495
C2 0.602 -0.263 -2.639
C3 -0.853 -0.564 -2.477
Si4 -1.198 -1.553 -0.924
O5 -0.617 -0.798 0.409
C6 -1.057 0.506 0.772
P7 -0.078 1.239 2.153
C8 1.607 1.013 1.466
C9 -0.120 -0.177 3.319
H10 0.544 1.815 -2.280
H11 2.216 1.092 -2.593
H12 1.250 -1.107 -2.854
H13 -1.435 0.360 -2.452
H14 -1.226 -1.151 -3.321
H15 -2.661 -1.750 -0.810
H16 -0.507 -2.853 -0.972
H17 -2.107 0.477 1.080
H18 -0.978 1.192 -0.079
H19 2.336 1.221 2.249
H20 1.771 1.720 0.654
H21 1.752 0.001 1.093
H22 -1.123 -0.284 3.733
H23 0.168 -1.104 2.826
H24 0.564 0.024 4.143